Bonds broken and formed (computed, isolated molecules, 298.15 K, bond dissociation enthalpies in kJ/mol, ±1.9 kJ/mol)

N#CC[SiH2]C(=O)O + hydrogen bromide (Br) → N#CCBr + O=C(O)[SiH3]; broken C-Si in N#CC[SiH2]C(=O)O 339.3, Br-H in hydrogen bromide (Br) 364.7; formed C-Br in N#CCBr 242.7, Si-H in O=C(O)[SiH3] 379.1; ΔH 704.0 - 621.8 = 82.2 kJ/mol